## Computed bond dissociation enthalpies (gas phase, 298.15 K, some bonds left out, ±0.4 kcal/mol)

### OCBC1CCC1

bond	radicals formed	bond dissociation enthalpy (kcal/mol)
C-O	[OH] + [CH2]BC1CCC1	83.9
C-B	[CH2]O + [BH]C1CCC1	96.7
C-B	[BH]CO + [CH]1CCC1	100.8
O-H	[O]CBC1CCC1 + [H]	99.4
C-H	O[CH]BC1CCC1 + [H]	76.8
B-H	OC[B]C1CCC1 + [H]	103.4
C-H	OCB[C]1CCC1 + [H]	85.2
C-H	OCBC1[CH]CC1 + [H]	94.6
C-H	OCBC1C[CH]C1 + [H]	98.4

### OCCBC1CCC1

bond	radicals formed	bond dissociation enthalpy (kcal/mol)
C-C	[CH2]O + [CH2]BC1CCC1	78.7
C-B	[CH2]CO + [BH]C1CCC1	102.3
C-B	[BH]CCO + [CH]1CCC1	100.4
O-H	[O]CCBC1CCC1 + [H]	105.2
C-H	O[CH]CBC1CCC1 + [H]	88.6
C-H	OC[CH]BC1CCC1 + [H]	91.1
B-H	OCC[B]C1CCC1 + [H]	102.9
C-H	OCCB[C]1CCC1 + [H]	86.2
C-H	OCCBC1[CH]CC1 + [H]	93.9
C-H	OCCBC1C[CH]C1 + [H]	98.8